# Electron affinities of radicals, calculated (gas phase, 298.15 K, ±2 kJ/mol)

| radical | anion | electron affinity (kJ/mol) |
| --- | --- | --- |
| CCOC(=O)OCB([O])O | CCOC(=O)OCB([O-])O | 315 |
| CCOC(=O)O[CH]C(C)=O | CCOC(=O)O[CH-]C(C)=O | 181 |
| [CH2]C(=O)COC(=O)OCC | [CH2-]C(=O)COC(=O)OCC | 211 |
| CCOC(=O)O[CH]S(C)(=O)=O | CCOC(=O)O[CH-]S(C)(=O)=O | 216 |
| [CH2]S(=O)(=O)COC(=O)OCC | [CH2-]S(=O)(=O)COC(=O)OCC | 244 |
| COC(=O)[CH]OC(=O)OCC(C)(C)C | COC(=O)[CH-]OC(=O)OCC(C)(C)C | 183 |
| COC(=O)[CH]OC(=O)OCS(C)=O | COC(=O)[CH-]OC(=O)OCS(C)=O | 227 |
| COC(=O)COC(=O)O[CH]S(C)=O | COC(=O)COC(=O)O[CH-]S(C)=O | 217 |
| [CH2]S(=O)COC(=O)OCC(=O)OC | [CH2-]S(=O)COC(=O)OCC(=O)OC | 223 |
| COC(=O)OCB([O])O | COC(=O)OCB([O-])O | 317 |